## Bonds broken and formed (calculated, isolated molecules, 298.15 K, bond dissociation enthalpies in kJ/mol, ±2 kJ/mol)

C=CCOC(=O)NCC(F)(F)F + ammonia (N) -> NCC(F)(F)F + C=CCOC(N)=O: ΔH 10 kJ/mol
  broken: C-N in C=CCOC(=O)NCC(F)(F)F 408, N-H in ammonia (N) 449
  formed: C-N in NCC(F)(F)F 374, N-H in C=CCOC(N)=O 473